## Bond strengths, computed (gas phase, 298.15 K, some bonds left out, ±0.5 kcal/mol)

### C=COC(C=C)C(F)F

| bond | radicals formed | bond dissociation enthalpy (kcal/mol) |
| --- | --- | --- |
| C-O | [CH]=C (vinyl radical) + C=CC([O])C(F)F | 102.2 |
| C-O | C=C[O] + C=C[CH]C(F)F | 51.1 |
| C-C | C=CO[CH]C(F)F + [CH]=C (vinyl radical) | 98.4 |
| C-C | C=C[CH]OC=C + F[CH]F | 76.7 |
| C-F | C=COC([CH]F)C=C + [F] (fluorine atom) | 120.8 |
| C-H | [CH]=COC(C=C)C(F)F + [H] (hydrogen atom) | 113.7 |
| C-H | C=[C]OC(C=C)C(F)F + [H] (hydrogen atom) | 110.3 |
| C-H | C=CO[C](C=C)C(F)F + [H] (hydrogen atom) | 85.8 |
| C-H | C=[C]C(OC=C)C(F)F + [H] (hydrogen atom) | 110.1 |
| C-H | [CH]=CC(OC=C)C(F)F + [H] (hydrogen atom) | 112.3 |
| C-H | C=COC(C=C)[C](F)F + [H] (hydrogen atom) | 102.7 |

### COC(=O)C1CN(N)CCO1

| bond | radicals formed | bond dissociation enthalpy (kcal/mol) |
| --- | --- | --- |
| C-O | [CH3] (methyl radical) + NN1CCOC(C([O])=O)C1 | 87.5 |
| C-O | C[O] (methoxy radical) + NN1CCOC([C]=O)C1 | 98.7 |
| C-C | CO[C]=O + NN1C[CH]OCC1 | 88.0 |
| N-N | COC(=O)C1C[N]CCO1 + [NH2] (amino radical) | 63.7 |
| C-H | [CH2]OC(=O)C1CN(N)CCO1 + [H] (hydrogen atom) | 99.5 |
| C-H | COC(=O)C1[CH]N(N)CCO1 + [H] (hydrogen atom) | 93.9 |
| N-H | COC(=O)C1CN([NH])CCO1 + [H] (hydrogen atom) | 82.1 |
| C-H | COC(=O)C1CN(N)[CH]CO1 + [H] (hydrogen atom) | 94.1 |
| C-H | COC(=O)C1CN(N)C[CH]O1 + [H] (hydrogen atom) | 97.5 |

### COOC(=O)Cc1cccs1

| bond | radicals formed | bond dissociation enthalpy (kcal/mol) |
| --- | --- | --- |
| C-O | [CH3] (methyl radical) + [O]OC(=O)Cc1cccs1 | 75.2 |
| O-O | C[O] (methoxy radical) + [O]C(=O)Cc1cccs1 | 36.6 |
| C-O | CO[O] + O=[C]Cc1cccs1 | 77.5 |
| C-C | [CH2]C(=O)OOC + [c]1cccs1 | 103.1 |
| C-H | COOC(=O)[CH]c1cccs1 + [H] (hydrogen atom) | 82.5 |
| C-H | COOC(=O)Cc1[c]ccs1 + [H] (hydrogen atom) | 115.8 |
| C-H | COOC(=O)Cc1c[c]cs1 + [H] (hydrogen atom) | 115.6 |
| C-H | COOC(=O)Cc1cc[c]s1 + [H] (hydrogen atom) | 117.8 |

### O=C(Br)CC(F)F

| bond | radicals formed | bond dissociation enthalpy (kcal/mol) |
| --- | --- | --- |
| C-Br | O=[C]CC(F)F + [Br] (bromine atom) | 68.9 |
| C-C | [CH2]C(=O)Br + F[CH]F | 88.1 |
| C-F | O=C(Br)C[CH]F + [F] (fluorine atom) | 119.7 |
| C-H | O=C(Br)[CH]C(F)F + [H] (hydrogen atom) | 97.6 |
| C-H | O=C(Br)C[C](F)F + [H] (hydrogen atom) | 102.7 |

### CC(=N)OCC(C)=O

| bond | radicals formed | bond dissociation enthalpy (kcal/mol) |
| --- | --- | --- |
| C-C | [CH3] (methyl radical) + CC(=O)CO[C]=N | 96.5 |
| C-O | C[C]=N + CC(=O)C[O] | 97.5 |
| C-O | CC(=N)[O] + [CH2]C(C)=O | 73.1 |
| C-C | [CH2]OC(C)=N + C[C]=O (acetyl radical) | 81.8 |
| C-C | CC(=N)OC[C]=O + [CH3] (methyl radical) | 85.1 |
| C-H | [CH2]C(=N)OCC(C)=O + [H] (hydrogen atom) | 96.5 |
| N-H | CC(=[N])OCC(C)=O + [H] (hydrogen atom) | 99.5 |
| C-H | CC(=N)O[CH]C(C)=O + [H] (hydrogen atom) | 89.9 |
| C-H | [CH2]C(=O)COC(C)=N + [H] (hydrogen atom) | 96.6 |

### CS(=O)(=O)c1ccc2nc(C=O)[nH]c2c1

| bond | radicals formed | bond dissociation enthalpy (kcal/mol) |
| --- | --- | --- |
| C-S | [CH3] (methyl radical) + O=Cc1nc2ccc([S](=O)=O)cc2[nH]1 | 72.0 |
| C-S | C[S](=O)=O + O=Cc1nc2cc[c]cc2[nH]1 | 83.2 |
| C-C | CS(=O)(=O)c1ccc2n[c][nH]c2c1 + [CH]=O (formyl radical) | 103.1 |
| C-H | [CH2]S(=O)(=O)c1ccc2nc(C=O)[nH]c2c1 + [H] (hydrogen atom) | 104.2 |
| C-H | CS(=O)(=O)c1[c]cc2nc(C=O)[nH]c2c1 + [H] (hydrogen atom) | 114.7 |
| C-H | CS(=O)(=O)c1c[c]c2nc(C=O)[nH]c2c1 + [H] (hydrogen atom) | 115.4 |
| C-H | CS(=O)(=O)c1ccc2nc([C]=O)[nH]c2c1 + [H] (hydrogen atom) | 94.9 |
| N-H | CS(=O)(=O)c1ccc2c(c1)[N]C(C=O)=N2 + [H] (hydrogen atom) | 107.3 |
| C-H | CS(=O)(=O)c1[c]c2[nH]c(C=O)nc2cc1 + [H] (hydrogen atom) | 115.9 |

### c1nncc2c[nH]cc12

| bond | radicals formed | bond dissociation enthalpy (kcal/mol) |
| --- | --- | --- |
| C-H | [c]1nncc2c[nH]cc12 + [H] (hydrogen atom) | 105.7 |
| C-H | [c]1[nH]cc2cnncc12 + [H] (hydrogen atom) | 120.6 |
| N-H | C1=c2cnncc2=C[N]1 + [H] (hydrogen atom) | 86.4 |